**Geometry (computed, isolated molecules, Å, at the energy minimum)**

CC(=O)Nc1ncccc1B(O)O, C7H9BN2O3:

22
CC(=O)Nc1ncccc1B(O)O C7H9BN2O3
H -1.3736 0.5482 -2.7708
H -2.9783 2.6222 1.3753
N -0.0418 1.0750 1.8926
C 3.1492 -1.3163 -0.3924
H 3.6104 -1.1273 0.5741
H -1.0932 2.4506 2.9942
B -1.1072 -0.7602 -1.3638
O -1.0829 -2.1060 -1.1278
C -1.1010 1.8640 2.0851
O -1.4791 -0.3900 -2.6200
H -0.9449 -2.3150 -0.2048
H 1.7136 -0.4221 1.5031
O 1.2522 -0.5157 -1.5981
C -0.0270 0.3269 0.7919
C 1.7773 -0.7114 -0.5179
C -2.1168 1.1423 0.0587
H -2.9390 1.1615 -0.6458
H 3.7736 -0.9199 -1.1872
N 1.1460 -0.4420 0.6709
C -2.1523 1.9532 1.1866
H 3.0624 -2.3923 -0.5361
C -1.0475 0.2742 -0.1677

Rotational constants (GHz): 1.107, 0.745, 0.500

CC(C)(C)OB(O)c1cc(C(=O)O)nnn1, C8H12BN3O4:

28
CC(C)(C)OB(O)c1cc(C(=O)O)nnn1 C8H12BN3O4
N 2.9041 0.1624 -0.2008
H -0.7162 0.2278 3.2395
C -3.0308 -0.0070 0.6893
C 1.6013 -0.0991 -0.4378
O 3.0983 -1.9286 -4.5184
H -2.9768 -1.0889 0.5793
H 0.1858 -0.9586 -1.8410
H -1.9247 2.4774 0.5078
C -1.8253 2.0290 1.4957
O 0.8961 -2.0132 -4.1666
C -1.6010 -0.1502 2.7331
C -1.7839 0.5144 1.3787
H -1.5087 -1.2290 2.6114
C 1.9976 -1.7103 -3.8032
C 2.2427 -1.0381 -2.4778
H -2.6838 2.3277 2.0963
H -2.4719 0.0506 3.3560
N 3.5170 -0.7573 -2.2024
B 0.6107 0.3829 0.7051
H -0.9228 2.4076 1.9699
N 3.8402 -0.1644 -1.0671
H 2.0917 1.0636 1.7001
O 1.1325 1.0070 1.7887
H -3.1302 0.4391 -0.2988
C 1.2152 -0.7286 -1.6106
H -3.9144 0.2409 1.2758
O -0.6934 0.1353 0.4992
H 3.8507 -1.5924 -4.0017

Rotational constants (GHz): 1.027, 0.260, 0.218